## Effects of one substituent, computed (isolated molecules, 298.15 K, from a machine-learned potential, ±2 kJ/mol)

### Bond dissociation enthalpy

substituent	molecule	product	bond dissociation enthalpy (kJ/mol)
methyl	CCOc1cccc(N(C)C)c1	CCOc1c[c]cc(N(C)C)c1 + [H]	468.6
cyclopropyl	CN(C)c1cccc(OCC2CC2)c1	CN(C)c1c[c]cc(OCC2CC2)c1 + [H]	468.7
amino	CN(C)c1cccc(OCN)c1	CN(C)c1c[c]cc(OCN)c1 + [H]	468.9
vinyl	C=CCOc1cccc(N(C)C)c1	C=CCOc1c[c]cc(N(C)C)c1 + [H]	469.0
acetamido	CC(=O)NCOc1cccc(N(C)C)c1	CC(=O)NCOc1c[c]cc(N(C)C)c1 + [H]	469.0
ethynyl	C#CCOc1cccc(N(C)C)c1	C#CCOc1c[c]cc(N(C)C)c1 + [H]	469.2
methoxycarbonyl	COC(=O)COc1cccc(N(C)C)c1	COC(=O)COc1c[c]cc(N(C)C)c1 + [H]	469.7
fluoro	CN(C)c1cccc(OCF)c1	CN(C)c1c[c]cc(OCF)c1 + [H]	469.9
chloro	CN(C)c1cccc(OCCl)c1	CN(C)c1c[c]cc(OCCl)c1 + [H]	470.0
trifluoromethyl	CN(C)c1cccc(OCC(F)(F)F)c1	CN(C)c1c[c]cc(OCC(F)(F)F)c1 + [H]	470.1
carboxy	CN(C)c1cccc(OCC(=O)O)c1	CN(C)c1c[c]cc(OCC(=O)O)c1 + [H]	470.7
nitro	CN(C)c1cccc(OC[N+](=O)[O-])c1	CN(C)c1c[c]cc(OC[N+](=O)[O-])c1 + [H]	470.9

substituent	molecule	product	bond dissociation enthalpy (kJ/mol)
tert-butyl	CC(C)(C)N1CCC(C(N)=O)C1	CC(C)(C)N1C[CH]C(C(N)=O)C1 + [H]	407.0
isopropyl	CC(C)N1CCC(C(N)=O)C1	CC(C)N1C[CH]C(C(N)=O)C1 + [H]	407.1
hydroxymethyl	NC(=O)C1CCN(CO)C1	NC(=O)C1[CH]CN(CO)C1 + [H]	407.7
trifluoromethyl	NC(=O)C1CCN(C(F)(F)F)C1	NC(=O)C1[CH]CN(C(F)(F)F)C1 + [H]	407.9
aminomethyl	NCN1CCC(C(N)=O)C1	NCN1C[CH]C(C(N)=O)C1 + [H]	408.1
cyclopropyl	NC(=O)C1CCN(C2CC2)C1	NC(=O)C1[CH]CN(C2CC2)C1 + [H]	408.2
methyl	CN1CCC(C(N)=O)C1	CN1C[CH]C(C(N)=O)C1 + [H]	408.7
phenyl	NC(=O)C1CCN(c2ccccc2)C1	NC(=O)C1[CH]CN(c2ccccc2)C1 + [H]	408.8
amino	NC(=O)C1CCN(N)C1	NC(=O)C1[CH]CN(N)C1 + [H]	408.8
nitro	NC(=O)C1CCN([N+](=O)[O-])C1	NC(=O)C1[CH]CN([N+](=O)[O-])C1 + [H]	412.4
carboxy	NC(=O)C1CCN(C(=O)O)C1	NC(=O)C1[CH]CN(C(=O)O)C1 + [H]	413.1
methylsulfonyl	CS(=O)(=O)N1CCC(C(N)=O)C1	CS(=O)(=O)N1C[CH]C(C(N)=O)C1 + [H]	420.1

### Deprotonation enthalpy

substituent	molecule	product	deprotonation enthalpy (kJ/mol)
carboxy	O=C(O)CNS(=O)(=O)c1cccc(S)c1	O=C(O)C[N-]S(=O)(=O)c1cccc(S)c1	1360.7
methylsulfonyl	CS(=O)(=O)CNS(=O)(=O)c1cccc(S)c1	CS(=O)(=O)C[N-]S(=O)(=O)c1cccc(S)c1	1361.2
mercapto	O=S(=O)(NCS)c1cccc(S)c1	O=S(=O)([N-]CS)c1cccc(S)c1	1394.2
formyl	O=CCNS(=O)(=O)c1cccc(S)c1	O=CC[N-]S(=O)(=O)c1cccc(S)c1	1394.8
acetamido	CC(=O)NCNS(=O)(=O)c1cccc(S)c1	CC(=O)NC[N-]S(=O)(=O)c1cccc(S)c1	1400.5
acetoxy	CC(=O)OCNS(=O)(=O)c1cccc(S)c1	CC(=O)OC[N-]S(=O)(=O)c1cccc(S)c1	1400.9
acetyl	CC(=O)CNS(=O)(=O)c1cccc(S)c1	CC(=O)C[N-]S(=O)(=O)c1cccc(S)c1	1401.3
methylthio	CSCNS(=O)(=O)c1cccc(S)c1	CSC[N-]S(=O)(=O)c1cccc(S)c1	1402.9
hydroxy	O=S(=O)(NCO)c1cccc(S)c1	O=S(=O)([N-]CO)c1cccc(S)c1	1403.8
methoxycarbonyl	COC(=O)CNS(=O)(=O)c1cccc(S)c1	COC(=O)C[N-]S(=O)(=O)c1cccc(S)c1	1408.2
ethynyl	C#CCNS(=O)(=O)c1cccc(S)c1	C#CC[N-]S(=O)(=O)c1cccc(S)c1	1410.2
aminomethyl	NCCNS(=O)(=O)c1cccc(S)c1	NCC[N-]S(=O)(=O)c1cccc(S)c1	1416.3